## Calculated effects of one substituent (isolated molecules, 298.15 K, from a machine-learned potential, ±2 kJ/mol)

### Bond dissociation enthalpy

substituent	molecule	product	bond dissociation enthalpy (kJ/mol)
acetyl	CC(=O)c1nc(F)c[nH]1	CC(=O)c1nc(F)[c][nH]1 + [H]	512.3
hydroxymethyl	OCc1nc(F)c[nH]1	OCc1nc(F)[c][nH]1 + [H]	512.6
ethynyl	C#Cc1nc(F)c[nH]1	C#Cc1nc(F)[c][nH]1 + [H]	512.2
methylthio	CSc1nc(F)c[nH]1	CSc1nc(F)[c][nH]1 + [H]	495.4
aminomethyl	NCc1nc(F)c[nH]1	NCc1nc(F)[c][nH]1 + [H]	511.3
fluoro	Fc1c[nH]c(F)n1	Fc1[c][nH]c(F)n1 + [H]	514.5
benzyl	Fc1c[nH]c(Cc2ccccc2)n1	Fc1[c][nH]c(Cc2ccccc2)n1 + [H]	512.1
cyclopropyl	Fc1c[nH]c(C2CC2)n1	Fc1[c][nH]c(C2CC2)n1 + [H]	503.8
phenyl	Fc1c[nH]c(-c2ccccc2)n1	Fc1[c][nH]c(-c2ccccc2)n1 + [H]	512.3
methylsulfonyl	CS(=O)(=O)c1nc(F)c[nH]1	CS(=O)(=O)c1nc(F)[c][nH]1 + [H]	515.0
acetoxy	CC(=O)Oc1nc(F)c[nH]1	CC(=O)Oc1nc(F)[c][nH]1 + [H]	513.2
methoxy	COc1nc(F)c[nH]1	COc1nc(F)[c][nH]1 + [H]	494.2
tert-butyl	CC(C)(C)c1nc(F)c[nH]1	CC(C)(C)c1nc(F)[c][nH]1 + [H]	510.8
methoxycarbonyl	COC(=O)c1nc(F)c[nH]1	COC(=O)c1nc(F)[c][nH]1 + [H]	512.6
nitro	O=[N+]([O-])c1nc(F)c[nH]1	O=[N+]([O-])c1nc(F)[c][nH]1 + [H]	514.5
acetamido	CC(=O)Nc1nc(F)c[nH]1	CC(=O)Nc1nc(F)[c][nH]1 + [H]	514.1
amino	Nc1nc(F)c[nH]1	Nc1nc(F)[c][nH]1 + [H]	484.6
trifluoromethyl	Fc1c[nH]c(C(F)(F)F)n1	Fc1[c][nH]c(C(F)(F)F)n1 + [H]	515.0
ethyl	CCc1nc(F)c[nH]1	CCc1nc(F)[c][nH]1 + [H]	511.8
cyano	N#Cc1nc(F)c[nH]1	N#Cc1nc(F)[c][nH]1 + [H]	514.5
vinyl	C=Cc1nc(F)c[nH]1	C=Cc1nc(F)[c][nH]1 + [H]	512.1
isopropyl	CC(C)c1nc(F)c[nH]1	CC(C)c1nc(F)[c][nH]1 + [H]	512.0
formyl	O=Cc1nc(F)c[nH]1	O=Cc1nc(F)[c][nH]1 + [H]	512.1
carboxy	O=C(O)c1nc(F)c[nH]1	O=C(O)c1nc(F)[c][nH]1 + [H]	515.1
H	Fc1c[nH]cn1	Fc1[c][nH]cn1 + [H]	512.4
bromo	Fc1c[nH]c(Br)n1	Fc1[c][nH]c(Br)n1 + [H]	512.8
carbamoyl	NC(=O)c1nc(F)c[nH]1	NC(=O)c1nc(F)[c][nH]1 + [H]	513.8
dimethylamino	CN(C)c1nc(F)c[nH]1	CN(C)c1nc(F)[c][nH]1 + [H]	475.1
methyl	Cc1nc(F)c[nH]1	Cc1nc(F)[c][nH]1 + [H]	511.4
chloro	Fc1c[nH]c(Cl)n1	Fc1[c][nH]c(Cl)n1 + [H]	513.2
mercapto	Fc1c[nH]c(S)n1	Fc1[c][nH]c(S)n1 + [H]	500.1
hydroxy	Oc1nc(F)c[nH]1	Oc1nc(F)[c][nH]1 + [H]	498.3

substituent	molecule	product	bond dissociation enthalpy (kJ/mol)
vinyl	C=CCC(C=O)C(N)=O	C=CC[C](C=O)C(N)=O + [H]	358.0
2-hydroxyethyl	NC(=O)C(C=O)CCCO	NC(=O)[C](C=O)CCCO + [H]	356.7
H	CC(C=O)C(N)=O	C[C](C=O)C(N)=O + [H]	354.3
fluoromethyl	NC(=O)C(C=O)CCF	NC(=O)[C](C=O)CCF + [H]	358.7
2-thienyl	NC(=O)C(C=O)Cc1cccs1	NC(=O)[C](C=O)Cc1cccs1 + [H]	358.7
silyl	NC(=O)C(C=O)C[SiH3]	NC(=O)[C](C=O)C[SiH3] + [H]	339.5

### Exchange of bromine for chlorine with Cl

substituent	molecule	product	reaction enthalpy (kJ/mol)
acetamido	CC(=O)NC(Br)C[Si](C)(C)C	CC(=O)NC(Cl)C[Si](C)(C)C + Br	8.0
H	C[Si](C)(C)CCBr	C[Si](C)(C)CCCl + Br	9.6
ethynyl	C#CC(Br)C[Si](C)(C)C	C#CC(Cl)C[Si](C)(C)C + Br	10.8
methylthio	CSC(Br)C[Si](C)(C)C	CSC(Cl)C[Si](C)(C)C + Br	9.5
allyl	C=CCC(Br)C[Si](C)(C)C	C=CCC(Cl)C[Si](C)(C)C + Br	7.5
4-methoxyphenyl	COc1ccc(C(Br)C[Si](C)(C)C)cc1	COc1ccc(C(Cl)C[Si](C)(C)C)cc1 + Br	10.2